Effects of one substituent, calculated (isolated molecules, 298.15 K, ±3 kJ/mol):

Bond dissociation enthalpy:

{"substituent": "methyl", "molecule": "CC(=O)NCOc1cccc(C)c1", "product": "[CH2]NC(C)=O + Cc1cccc([O])c1", "bond_dissociation_enthalpy_kj_per_mol": 263}
{"substituent": "methoxy", "molecule": "COc1cccc(OCNC(C)=O)c1", "product": "COc1cccc([O])c1 + [CH2]NC(C)=O", "bond_dissociation_enthalpy_kj_per_mol": 264}
{"substituent": "hydroxy", "molecule": "CC(=O)NCOc1cccc(O)c1", "product": "[CH2]NC(C)=O + [O]c1cccc(O)c1", "bond_dissociation_enthalpy_kj_per_mol": 266}
{"substituent": "aminomethyl", "molecule": "CC(=O)NCOc1cccc(CN)c1", "product": "[CH2]NC(C)=O + NCc1cccc([O])c1", "bond_dissociation_enthalpy_kj_per_mol": 267}
{"substituent": "tert-butyl", "molecule": "CC(=O)NCOc1cccc(C(C)(C)C)c1", "product": "[CH2]NC(C)=O + CC(C)(C)c1cccc([O])c1", "bond_dissociation_enthalpy_kj_per_mol": 267}
{"substituent": "acetoxy", "molecule": "CC(=O)NCOc1cccc(OC(C)=O)c1", "product": "[CH2]NC(C)=O + CC(=O)Oc1cccc([O])c1", "bond_dissociation_enthalpy_kj_per_mol": 268}
{"substituent": "cyclopropyl", "molecule": "CC(=O)NCOc1cccc(C2CC2)c1", "product": "[CH2]NC(C)=O + [O]c1cccc(C2CC2)c1", "bond_dissociation_enthalpy_kj_per_mol": 269}
{"substituent": "ethynyl", "molecule": "C#Cc1cccc(OCNC(C)=O)c1", "product": "C#Cc1cccc([O])c1 + [CH2]NC(C)=O", "bond_dissociation_enthalpy_kj_per_mol": 270}
{"substituent": "methoxycarbonyl", "molecule": "COC(=O)c1cccc(OCNC(C)=O)c1", "product": "COC(=O)c1cccc([O])c1 + [CH2]NC(C)=O", "bond_dissociation_enthalpy_kj_per_mol": 270}
{"substituent": "mercapto", "molecule": "CC(=O)NCOc1cccc(S)c1", "product": "[CH2]NC(C)=O + [O]c1cccc(S)c1", "bond_dissociation_enthalpy_kj_per_mol": 270}
{"substituent": "acetamido", "molecule": "CC(=O)NCOc1cccc(NC(C)=O)c1", "product": "[CH2]NC(C)=O + CC(=O)Nc1cccc([O])c1", "bond_dissociation_enthalpy_kj_per_mol": 271}
{"substituent": "carboxy", "molecule": "CC(=O)NCOc1cccc(C(=O)O)c1", "product": "[CH2]NC(C)=O + [O]c1cccc(C(=O)O)c1", "bond_dissociation_enthalpy_kj_per_mol": 271}
{"substituent": "hydroxymethyl", "molecule": "CC(=O)NCOc1cccc(CO)c1", "product": "[CH2]NC(C)=O + [O]c1cccc(CO)c1", "bond_dissociation_enthalpy_kj_per_mol": 272}
{"substituent": "formyl", "molecule": "CC(=O)NCOc1cccc(C=O)c1", "product": "[CH2]NC(C)=O + [O]c1cccc(C=O)c1", "bond_dissociation_enthalpy_kj_per_mol": 273}
{"substituent": "vinyl", "molecule": "C=Cc1cccc(OCNC(C)=O)c1", "product": "C=Cc1cccc([O])c1 + [CH2]NC(C)=O", "bond_dissociation_enthalpy_kj_per_mol": 273}
{"substituent": "acetyl", "molecule": "CC(=O)NCOc1cccc(C(C)=O)c1", "product": "[CH2]NC(C)=O + CC(=O)c1cccc([O])c1", "bond_dissociation_enthalpy_kj_per_mol": 273}
{"substituent": "trifluoromethyl", "molecule": "CC(=O)NCOc1cccc(C(F)(F)F)c1", "product": "[CH2]NC(C)=O + [O]c1cccc(C(F)(F)F)c1", "bond_dissociation_enthalpy_kj_per_mol": 273}
{"substituent": "cyano", "molecule": "CC(=O)NCOc1cccc(C#N)c1", "product": "[CH2]NC(C)=O + N#Cc1cccc([O])c1", "bond_dissociation_enthalpy_kj_per_mol": 278}
{"substituent": "nitro", "molecule": "CC(=O)NCOc1cccc([N+](=O)[O-])c1", "product": "[CH2]NC(C)=O + [O]c1cccc([N+](=O)[O-])c1", "bond_dissociation_enthalpy_kj_per_mol": 278}
{"substituent": "carbamoyl", "molecule": "CC(=O)NCOc1cccc(C(N)=O)c1", "product": "[CH2]NC(C)=O + NC(=O)c1cccc([O])c1", "bond_dissociation_enthalpy_kj_per_mol": 281}

{"substituent": "phenyl", "molecule": "CS(=O)(=O)c1ccc(-c2ccccc2)o1", "product": "CS(=O)(=O)c1c[c]c(-c2ccccc2)o1 + [H]", "bond_dissociation_enthalpy_kj_per_mol": 502}
{"substituent": "tert-butyl", "molecule": "CC(C)(C)c1ccc(S(C)(=O)=O)o1", "product": "CC(C)(C)c1[c]cc(S(C)(=O)=O)o1 + [H]", "bond_dissociation_enthalpy_kj_per_mol": 502}
{"substituent": "isopropyl", "molecule": "CC(C)c1ccc(S(C)(=O)=O)o1", "product": "CC(C)c1[c]cc(S(C)(=O)=O)o1 + [H]", "bond_dissociation_enthalpy_kj_per_mol": 502}
{"substituent": "ethyl", "molecule": "CCc1ccc(S(C)(=O)=O)o1", "product": "CCc1[c]cc(S(C)(=O)=O)o1 + [H]", "bond_dissociation_enthalpy_kj_per_mol": 503}
{"substituent": "aminomethyl", "molecule": "CS(=O)(=O)c1ccc(CN)o1", "product": "CS(=O)(=O)c1c[c]c(CN)o1 + [H]", "bond_dissociation_enthalpy_kj_per_mol": 503}
{"substituent": "H", "molecule": "CS(=O)(=O)c1ccco1", "product": "CS(=O)(=O)c1c[c]co1 + [H]", "bond_dissociation_enthalpy_kj_per_mol": 504}
{"substituent": "cyclopropyl", "molecule": "CS(=O)(=O)c1ccc(C2CC2)o1", "product": "CS(=O)(=O)c1c[c]c(C2CC2)o1 + [H]", "bond_dissociation_enthalpy_kj_per_mol": 504}
{"substituent": "hydroxymethyl", "molecule": "CS(=O)(=O)c1ccc(CO)o1", "product": "CS(=O)(=O)c1c[c]c(CO)o1 + [H]", "bond_dissociation_enthalpy_kj_per_mol": 504}
{"substituent": "methylthio", "molecule": "CSc1ccc(S(C)(=O)=O)o1", "product": "CSc1[c]cc(S(C)(=O)=O)o1 + [H]", "bond_dissociation_enthalpy_kj_per_mol": 505}
{"substituent": "dimethylamino", "molecule": "CN(C)c1ccc(S(C)(=O)=O)o1", "product": "CN(C)c1[c]cc(S(C)(=O)=O)o1 + [H]", "bond_dissociation_enthalpy_kj_per_mol": 505}
{"substituent": "benzyl", "molecule": "CS(=O)(=O)c1ccc(Cc2ccccc2)o1", "product": "CS(=O)(=O)c1c[c]c(Cc2ccccc2)o1 + [H]", "bond_dissociation_enthalpy_kj_per_mol": 505}
{"substituent": "methoxycarbonyl", "molecule": "COC(=O)c1ccc(S(C)(=O)=O)o1", "product": "COC(=O)c1[c]cc(S(C)(=O)=O)o1 + [H]", "bond_dissociation_enthalpy_kj_per_mol": 507}
{"substituent": "carboxy", "molecule": "CS(=O)(=O)c1ccc(C(=O)O)o1", "product": "CS(=O)(=O)c1c[c]c(C(=O)O)o1 + [H]", "bond_dissociation_enthalpy_kj_per_mol": 507}
{"substituent": "cyano", "molecule": "CS(=O)(=O)c1ccc(C#N)o1", "product": "CS(=O)(=O)c1c[c]c(C#N)o1 + [H]", "bond_dissociation_enthalpy_kj_per_mol": 508}
{"substituent": "acetyl", "molecule": "CC(=O)c1ccc(S(C)(=O)=O)o1", "product": "CC(=O)c1[c]cc(S(C)(=O)=O)o1 + [H]", "bond_dissociation_enthalpy_kj_per_mol": 508}
{"substituent": "trifluoromethyl", "molecule": "CS(=O)(=O)c1ccc(C(F)(F)F)o1", "product": "CS(=O)(=O)c1c[c]c(C(F)(F)F)o1 + [H]", "bond_dissociation_enthalpy_kj_per_mol": 509}
{"substituent": "acetamido", "molecule": "CC(=O)Nc1ccc(S(C)(=O)=O)o1", "product": "CC(=O)Nc1[c]cc(S(C)(=O)=O)o1 + [H]", "bond_dissociation_enthalpy_kj_per_mol": 510}
{"substituent": "methylsulfonyl", "molecule": "CS(=O)(=O)c1ccc(S(C)(=O)=O)o1", "product": "CS(=O)(=O)c1[c]cc(S(C)(=O)=O)o1 + [H]", "bond_dissociation_enthalpy_kj_per_mol": 511}
{"substituent": "hydroxy", "molecule": "CS(=O)(=O)c1ccc(O)o1", "product": "CS(=O)(=O)c1c[c]c(O)o1 + [H]", "bond_dissociation_enthalpy_kj_per_mol": 511}
{"substituent": "nitro", "molecule": "CS(=O)(=O)c1ccc([N+](=O)[O-])o1", "product": "CS(=O)(=O)c1c[c]c([N+](=O)[O-])o1 + [H]", "bond_dissociation_enthalpy_kj_per_mol": 512}

Hydrolysis of the C(=O)-O bond with O:

{"substituent": "trifluoromethyl", "molecule": "CS(=O)(=O)COC(=O)c1cccc(C(F)(F)F)c1", "product": "CS(=O)(=O)CO + O=C(O)c1cccc(C(F)(F)F)c1", "reaction_enthalpy_kj_per_mol": -2}
{"substituent": "formyl", "molecule": "CS(=O)(=O)COC(=O)c1cccc(C=O)c1", "product": "CS(=O)(=O)CO + O=Cc1cccc(C(=O)O)c1", "reaction_enthalpy_kj_per_mol": -2}
{"substituent": "carboxy", "molecule": "CS(=O)(=O)COC(=O)c1cccc(C(=O)O)c1", "product": "CS(=O)(=O)CO + O=C(O)c1cccc(C(=O)O)c1", "reaction_enthalpy_kj_per_mol": -2}
{"substituent": "chloro", "molecule": "CS(=O)(=O)COC(=O)c1cccc(Cl)c1", "product": "CS(=O)(=O)CO + O=C(O)c1cccc(Cl)c1", "reaction_enthalpy_kj_per_mol": -2}
{"substituent": "bromo", "molecule": "CS(=O)(=O)COC(=O)c1cccc(Br)c1", "product": "CS(=O)(=O)CO + O=C(O)c1cccc(Br)c1", "reaction_enthalpy_kj_per_mol": -2}
{"substituent": "acetyl", "molecule": "CC(=O)c1cccc(C(=O)OCS(C)(=O)=O)c1", "product": "CC(=O)c1cccc(C(=O)O)c1 + CS(=O)(=O)CO", "reaction_enthalpy_kj_per_mol": -1}
{"substituent": "acetamido", "molecule": "CC(=O)Nc1cccc(C(=O)OCS(C)(=O)=O)c1", "product": "CC(=O)Nc1cccc(C(=O)O)c1 + CS(=O)(=O)CO", "reaction_enthalpy_kj_per_mol": -1}
{"substituent": "ethynyl", "molecule": "C#Cc1cccc(C(=O)OCS(C)(=O)=O)c1", "product": "C#Cc1cccc(C(=O)O)c1 + CS(=O)(=O)CO", "reaction_enthalpy_kj_per_mol": -1}
{"substituent": "mercapto", "molecule": "CS(=O)(=O)COC(=O)c1cccc(S)c1", "product": "CS(=O)(=O)CO + O=C(O)c1cccc(S)c1", "reaction_enthalpy_kj_per_mol": -1}
{"substituent": "hydroxy", "molecule": "CS(=O)(=O)COC(=O)c1cccc(O)c1", "product": "CS(=O)(=O)CO + O=C(O)c1cccc(O)c1", "reaction_enthalpy_kj_per_mol": -1}
{"substituent": "carbamoyl", "molecule": "CS(=O)(=O)COC(=O)c1cccc(C(N)=O)c1", "product": "CS(=O)(=O)CO + NC(=O)c1cccc(C(=O)O)c1", "reaction_enthalpy_kj_per_mol": -1}
{"substituent": "cyclopropyl", "molecule": "CS(=O)(=O)COC(=O)c1cccc(C2CC2)c1", "product": "CS(=O)(=O)CO + O=C(O)c1cccc(C2CC2)c1", "reaction_enthalpy_kj_per_mol": 0}
{"substituent": "H", "molecule": "CS(=O)(=O)COC(=O)c1ccccc1", "product": "CS(=O)(=O)CO + O=C(O)c1ccccc1", "reaction_enthalpy_kj_per_mol": 0}
{"substituent": "methoxy", "molecule": "COc1cccc(C(=O)OCS(C)(=O)=O)c1", "product": "COc1cccc(C(=O)O)c1 + CS(=O)(=O)CO", "reaction_enthalpy_kj_per_mol": 0}
{"substituent": "vinyl", "molecule": "C=Cc1cccc(C(=O)OCS(C)(=O)=O)c1", "product": "C=Cc1cccc(C(=O)O)c1 + CS(=O)(=O)CO", "reaction_enthalpy_kj_per_mol": 0}
{"substituent": "methylthio", "molecule": "CSc1cccc(C(=O)OCS(C)(=O)=O)c1", "product": "CS(=O)(=O)CO + CSc1cccc(C(=O)O)c1", "reaction_enthalpy_kj_per_mol": 0}
{"substituent": "isopropyl", "molecule": "CC(C)c1cccc(C(=O)OCS(C)(=O)=O)c1", "product": "CC(C)c1cccc(C(=O)O)c1 + CS(=O)(=O)CO", "reaction_enthalpy_kj_per_mol": 0}
{"substituent": "tert-butyl", "molecule": "CC(C)(C)c1cccc(C(=O)OCS(C)(=O)=O)c1", "product": "CC(C)(C)c1cccc(C(=O)O)c1 + CS(=O)(=O)CO", "reaction_enthalpy_kj_per_mol": 1}
{"substituent": "amino", "molecule": "CS(=O)(=O)COC(=O)c1cccc(N)c1", "product": "CS(=O)(=O)CO + Nc1cccc(C(=O)O)c1", "reaction_enthalpy_kj_per_mol": 1}
{"substituent": "dimethylamino", "molecule": "CN(C)c1cccc(C(=O)OCS(C)(=O)=O)c1", "product": "CN(C)c1cccc(C(=O)O)c1 + CS(=O)(=O)CO", "reaction_enthalpy_kj_per_mol": 1}